Calculated positions (Å) and forces (eV/Å, ±0.009), a distorted molecule. Atoms in the order of the SMILES, hydrogens last

COCC(=O)SCS:

Energy above the relaxed shape: 0.280 eV

{"atoms": ["C", "O", "C", "C", "O", "S", "C", "S", "H", "H", "H", "H", "H", "H", "H", "H"],
 "positions": [[-0.672, 2.149, 1.072], [-1.164, 1.693, -0.196], [-0.213, 1.298, -1.026], [0.25, -0.114, -0.835], [1.217, -0.583, -1.318], [-0.908, -1.079, 0.077], [-0.017, -2.607, 0.088], [1.451, -2.73, 1.136], [-1.528, 2.414, 1.734], [-0.028, 3.019, 0.967], [-0.137, 1.335, 1.576], [-0.638, 1.372, -2.046], [0.705, 1.955, -1.04], [0.294, -2.831, -0.945], [-0.727, -3.389, 0.368], [2.176, -1.959, 0.358]],
 "forces": [[-0.706, -0.485, 0.587], [-2.043, 1.389, 2.652], [2.402, 0.641, -2.535], [-1.895, 0.102, 0.688], [2.336, -0.7, -1.057], [-0.673, 0.349, 0.644], [0.351, -0.919, -0.939], [-0.518, -0.31, 0.476], [0.476, -0.196, -0.819], [0.08, 0.034, -0.21], [0.085, 0.191, -0.118], [0.325, -0.267, 0.243], [-0.686, -0.506, 0.13], [-0.123, 0.135, 0.415], [0.161, 0.174, 0.199], [0.427, 0.37, -0.352]]}